Electron affinities of radicals (calculated, gas phase, 298.15 K, machine-learned potential, ±0.6 kcal/mol):

{"radical": "CCC([O])C(O)Cc1ccc(OC)cc1", "anion": "CCC([O-])C(O)Cc1ccc(OC)cc1", "electron_affinity_kcal_per_mol": 61.3}
{"radical": "CCC(O)C([O])Cc1ccc(OC)cc1", "anion": "CCC(O)C([O-])Cc1ccc(OC)cc1", "electron_affinity_kcal_per_mol": 61.7}
{"radical": "CCC([O])C(O)Cc1ccco1", "anion": "CCC([O-])C(O)Cc1ccco1", "electron_affinity_kcal_per_mol": 61.7}
{"radical": "CCC(O)C([O])Cc1ccco1", "anion": "CCC(O)C([O-])Cc1ccco1", "electron_affinity_kcal_per_mol": 62.1}